Deprotonation enthalpies, computed (isolated molecules, 298.15 K, ±0.02 eV):

**NCC(O)C(=O)OCBr**

ion formed,atom,deprotonation enthalpy (eV)
NC[C-](O)C(=O)OCBr,C,15.292
NCC([O-])C(=O)OCBr,O,15.547

**NCC(O)C(=O)OCC(N)=O**

ion formed,atom,deprotonation enthalpy (eV)
[NH-]C(=O)COC(=O)C(O)CN,N,15.046
NCC([O-])C(=O)OCC(N)=O,O,15.078
NC[C-](O)C(=O)OCC(N)=O,C,15.593
NCC(O)C(=O)O[CH-]C(N)=O,C,16.001